# Heats of reaction (calculated, gas phase, 298.15 K, from a machine-learned potential, ±3 kJ/mol)

reaction: type | reaction enthalpy (kJ/mol)
COC1CCCCC1F + ClCl = FC1CCCCC1OCCl + Cl: chlorination of a saturated carbon | -133
COC1CCCCC1F + ClCl = COC1CCC(Cl)CC1F + Cl: chlorination of a saturated carbon | -131
CCc1ncon1 + ClCl = ClCCc1ncon1 + Cl: chlorination of a saturated carbon | -115
CCc1ncon1 + O[N+](=O)[O-] = CCc1noc([N+](=O)[O-])n1 + O: nitration of the aromatic ring with nitric acid | -66
CCc1ncon1 + ClCl = CC(Cl)c1ncon1 + Cl: chlorination of a saturated carbon | -113
CCc1ncon1 + ClCl = CCc1noc(Cl)n1 + Cl: chlorination of the aromatic ring | -107